Computed positions (Å), a relaxed molecule. Atoms in the order of the SMILES, hydrogens last

C#C/C=C/C:

Double bond: C3=C4
Triple bond: C1#C2

atom x y z
C1 -0.864 -1.261 2.633
C2 -0.625 -0.940 1.493
C3 -0.360 -0.586 0.137
C4 0.319 0.513 -0.217
C5 0.603 0.894 -1.630
H6 -1.071 -1.535 3.637
H7 -0.737 -1.256 -0.626
H8 0.687 1.167 0.565
H9 0.176 1.870 -1.863
H10 1.677 0.969 -1.803
H11 0.193 0.163 -2.324